**Calculated electron affinities of radicals (gas phase, 298.15 K, ±0.6 kcal/mol)**

radical	anion	electron affinity (kcal/mol)
Cc1nc2ccc([NH])cc2[nH]1	Cc1nc2ccc([NH-])cc2[nH]1	34.5
CC1=Nc2ccc(N(C)C)cc2[N]1	Cc1nc2ccc(N(C)C)cc2[n-]1	59.3
CC1=Nc2ccc(C3CC3)cc2[N]1	Cc1nc2ccc(C3CC3)cc2[n-]1	66.9
CC1=Nc2ccc(Cc3ccccc3)cc2[N]1	Cc1nc2ccc(Cc3ccccc3)cc2[n-]1	70.8
CC1=Nc2ccc(C(F)(F)F)cc2[N]1	Cc1nc2ccc(C(F)(F)F)cc2[n-]1	81.0